Isomers (calculated, isolated molecules, 298.15 K):

C6H17NO2Si (±0.5 kcal/mol)

| isomer | enthalpy above the lowest of these (kcal/mol) |
| --- | --- |
| C[Si](C)(C)[C@@H](O)[C@H](O)CN | 5.8 |
| C[Si](C)(C)C(O)(O)CCN | 0.0 |

C11H20O4S (±0.3 kcal/mol)

| isomer | enthalpy above the lowest of these (kcal/mol) |
| --- | --- |
| CO[C@@H]1COC[C@@H]2C[C@H](S(C)(=O)=O)CC[C@@H]21 | 7.2 |
| CO[C@@H]1COC[C@@H]2C[C@@H](S(C)(=O)=O)CC[C@H]21 | 5.5 |
| CO[C@@H]1COC[C@@H]2C[C@@H](S(C)(=O)=O)CC[C@@H]21 | 2.7 |
| CO[C@@H]1COC[C@@H]2C[C@H](S(C)(=O)=O)CC[C@H]21 | 0.0 |

C6H9F2NO (±0.2 kcal/mol)

| isomer | enthalpy above the lowest of these (kcal/mol) |
| --- | --- |
| OCC/C=C\C=N/C(F)F | 5.8 |
| OCC/C=C/C=N\C(F)F | 3.7 |
| OCC/C=C\C=N\C(F)F | 2.2 |
| OCC/C=C/C=N/C(F)F | 0.0 |

C7H14N2OS (±0.5 kcal/mol)

| isomer | enthalpy above the lowest of these (kcal/mol) |
| --- | --- |
| CC(C)C[C@@](N)(C#N)[S@](C)=O | 38.2 |
| CC(C)[C@@](N)(C#N)C[S@@](C)=O | 37.3 |
| CSCN(C)/C=C\NC(C)=O | 29.0 |
| CC(=O)NN1CCC(S)CC1 | 27.9 |
| CSCNC(=O)NCC1CC1 | 25.1 |
| CSN1CCN(C(C)=O)CC1 | 23.7 |
| CSN1CC[C@@H](NC(C)=O)C1 | 20.6 |
| CC(=O)NC1CCN(S)CC1 | 14.2 |
| CSN1CCC(C(N)=O)CC1 | 13.5 |
| CS[C@@H]1CCC[C@H](C(N)=O)N1 | 2.7 |
| CC(=O)N[C@@H]1CCC[C@H](S)N1 | 2.1 |
| CSC1CCN(C(N)=O)CC1 | 0.0 |

C5H9NO2 (±0.18 kcal/mol)

| isomer | enthalpy above the lowest of these (kcal/mol) |
| --- | --- |
| NC(=O)[C@@H]1CC[C@H]1O | 1.3 |
| NC(=O)[C@@H]1CC[C@@H]1O | 0.0 |

C12H11N (±0.6 kcal/mol)

| isomer | enthalpy above the lowest of these (kcal/mol) |
| --- | --- |
| C#C/C=C(/c1ccncc1)C1CC1 | 58.9 |
| N#C[C@@H]1C[C@H]1/C=C/c1ccccc1 | 20.7 |
| C=C(c1ccc(C#N)cc1)C1CC1 | 20.4 |
| N#C/C=C\[C@@H]1C[C@@H]1c1ccccc1 | 20.1 |
| N#Cc1ccc([C@@H]2C=CCC2)cc1 | 0.0 |